**Calculated conformers (isolated molecules, atoms numbered as in the SMILES, hydrogens last, from a machine-learned potential, ±0.004 eV)**

**CN(C)CC(=O)c1cccc(C(N)=O)c1**

conformer: shape | relative energy (eV)
1: C1-N2-C4-C5 177°; N2-C4-C5-O6 122°; C4-C5-C7-C8 -179°; C10-C11-C12-N13 -162°; C11-C12-N13-H27 20° | 0.000
2: C1-N2-C4-C5 -175°; N2-C4-C5-O6 -122°; C4-C5-C7-C8 3°; C10-C11-C12-N13 167°; C11-C12-N13-H27 -17° | 0.008
3: C1-N2-C4-C5 175°; N2-C4-C5-O6 120°; C4-C5-C7-C8 0°; C10-C11-C12-N13 165°; C11-C12-N13-H27 -17° | 0.011
4: C1-N2-C4-C5 -171°; N2-C4-C5-O6 -120°; C4-C5-C7-C8 -174°; C10-C11-C12-N13 20°; C11-C12-N13-H27 22° | 0.026
5: C1-N2-C4-C5 168°; N2-C4-C5-O6 118°; C4-C5-C7-C8 177°; C10-C11-C12-N13 18°; C11-C12-N13-H27 22° | 0.033

**CC(=O)CC(=S)OCc1cccs1**

1: C1-C2-C4-C5 -39°; C2-C4-C5-S6 -86°; C4-C5-O7-C8 -170°; C5-O7-C8-C9 87°; O7-C8-C9-C10 -99° | 0.000
2: C1-C2-C4-C5 -179°; C2-C4-C5-S6 -101°; C4-C5-O7-C8 -174°; C5-O7-C8-C9 179°; O7-C8-C9-C10 111° | 0.035
3: C1-C2-C4-C5 175°; C2-C4-C5-S6 -98°; C4-C5-O7-C8 -174°; C5-O7-C8-C9 179°; O7-C8-C9-C10 -97° | 0.036
4: C1-C2-C4-C5 -32°; C2-C4-C5-S6 -93°; C4-C5-O7-C8 -175°; C5-O7-C8-C9 174°; O7-C8-C9-C10 104° | 0.038
5: C1-C2-C4-C5 -38°; C2-C4-C5-S6 113°; C4-C5-O7-C8 179°; C5-O7-C8-C9 -179°; O7-C8-C9-C10 103° | 0.044

**CO/C(CC=O)=N/C[N+](=O)[O-]**

1: C1-O2-C3-C4 179°; O2-C3-C4-C5 -102°; C3-C4-C5-O6 -14°; C3-N7-C8-N9 89°; N7-C8-N9-O10 -39° | 0.000
2: C1-O2-C3-C4 -178°; O2-C3-C4-C5 94°; C3-C4-C5-O6 111°; C3-N7-C8-N9 -90°; N7-C8-N9-O10 -144° | 0.019
3: C1-O2-C3-C4 -175°; O2-C3-C4-C5 72°; C3-C4-C5-O6 -8°; C3-N7-C8-N9 85°; N7-C8-N9-O10 -60° | 0.090

**CO/C(CC=O)=N\C[N+](=O)[O-]**

1: C1-O2-C3-C4 2°; O2-C3-C4-C5 85°; C3-C4-C5-O6 -122°; C3-N7-C8-N9 -71°; N7-C8-N9-O10 -1° | 0.000
2: C1-O2-C3-C4 3°; O2-C3-C4-C5 77°; C3-C4-C5-O6 -11°; C3-N7-C8-N9 72°; N7-C8-N9-O10 180° | 0.013
3: C1-O2-C3-C4 16°; O2-C3-C4-C5 171°; C3-C4-C5-O6 131°; C3-N7-C8-N9 67°; N7-C8-N9-O10 -178° | 0.030
4: C1-O2-C3-C4 8°; O2-C3-C4-C5 82°; C3-C4-C5-O6 -116°; C3-N7-C8-N9 -176°; N7-C8-N9-O10 -93° | 0.051

**CC[C@@]1(CSc2cc[nH]n2)[C@@H]2[C@@H](C)[C@@H](C)CC[C@@H]2[C@@H]1S(C)(=O)=O**

1: C1-C2-C3-C4 60°; C2-C3-C4-S5 62°; C3-C4-S5-C6 -95°; C4-S5-C6-C7 -70°; C18-C19-S20-C21 60° | 0.000
2: C1-C2-C3-C4 -55°; C2-C3-C4-S5 -50°; C3-C4-S5-C6 -165°; C4-S5-C6-C7 167°; C18-C19-S20-C21 173° | 0.033
3: C1-C2-C3-C4 60°; C2-C3-C4-S5 55°; C3-C4-S5-C6 -107°; C4-S5-C6-C7 146°; C18-C19-S20-C21 70° | 0.072
4: C1-C2-C3-C4 161°; C2-C3-C4-S5 57°; C3-C4-S5-C6 -178°; C4-S5-C6-C7 -3°; C18-C19-S20-C21 174° | 0.081
5: C1-C2-C3-C4 172°; C2-C3-C4-S5 -53°; C3-C4-S5-C6 96°; C4-S5-C6-C7 -174°; C18-C19-S20-C21 56° | 0.091

**CC[C@@]1(CSc2cc[nH]n2)[C@@H]2[C@H](C)[C@@H](C)CC[C@@H]2[C@H]1S(C)(=O)=O**

1: C1-C2-C3-C4 -179°; C2-C3-C4-S5 -66°; C3-C4-S5-C6 -94°; C4-S5-C6-C7 174°; C18-C19-S20-C21 -113° | 0.000
2: C1-C2-C3-C4 -59°; C2-C3-C4-S5 -165°; C3-C4-S5-C6 95°; C4-S5-C6-C7 -143°; C18-C19-S20-C21 177° | 0.046
3: C1-C2-C3-C4 -58°; C2-C3-C4-S5 -63°; C3-C4-S5-C6 -173°; C4-S5-C6-C7 -4°; C18-C19-S20-C21 -76° | 0.049
4: C1-C2-C3-C4 -52°; C2-C3-C4-S5 -63°; C3-C4-S5-C6 180°; C4-S5-C6-C7 178°; C18-C19-S20-C21 51° | 0.073
5: C1-C2-C3-C4 -75°; C2-C3-C4-S5 53°; C3-C4-S5-C6 -94°; C4-S5-C6-C7 175°; C18-C19-S20-C21 170° | 0.101